Binding of pairs of molecules, calculated (isolated molecules, best geometry found, against the relaxed molecules far apart, from a machine-learned potential, ±0.1 kcal/mol)

{"pair": "NCOCCO with thiophene, c1ccsc1", "interaction_energy_kcal_per_mol": -1.6, "closest_contact": "H···H 2.64 Å"}
{"pair": "CC#C[C@@H](C)N with acetone, CC(C)=O", "interaction_energy_kcal_per_mol": -4.3, "closest_contact": "H···O 2.17 Å"}
{"pair": "NCC1CCC1 with hydrogen fluoride, F", "interaction_energy_kcal_per_mol": -14.1, "closest_contact": "N···H 1.65 Å"}

24
NCOCCO and c1ccsc1, interaction energy -1.6 kcal/mol
N 0.064 -2.054 1.500
C -0.361 -0.693 1.552
O -1.365 -0.488 0.566
C -1.770 0.862 0.497
C -2.680 0.972 -0.703
O -2.018 0.535 -1.875
H -0.084 -2.556 2.358
H 1.015 -2.153 1.190
H 0.465 -0.004 1.347
H -0.786 -0.449 2.531
H -0.896 1.512 0.371
H -2.299 1.162 1.410
H -3.583 0.382 -0.527
H -2.969 2.009 -0.864
H -1.640 -0.321 -1.648
C 1.728 -0.691 -1.256
C 1.403 0.693 -1.317
C 2.250 1.455 -0.561
S 3.437 0.501 0.220
C 2.812 -0.939 -0.461
H 1.182 -1.465 -1.774
H 0.573 1.092 -1.878
H 2.238 2.523 -0.424
H 3.283 -1.886 -0.255

25
CC#C[C@@H](C)N and CC(C)=O, interaction energy -4.3 kcal/mol
C 2.102 -2.150 1.118
C 0.736 -1.642 1.218
C -0.393 -1.216 1.280
C -1.762 -0.672 1.385
C -2.389 -1.078 2.712
N -1.838 0.778 1.235
H 2.719 -1.484 0.515
H 2.558 -2.234 2.102
H 2.115 -3.134 0.653
H -2.353 -1.103 0.575
H -1.828 -0.638 3.537
H -3.414 -0.716 2.755
H -2.378 -2.160 2.834
H -1.241 1.217 1.925
H -1.490 1.055 0.322
C 0.618 2.223 -3.463
C 0.307 1.544 -2.155
C 1.435 0.796 -1.497
O -0.798 1.606 -1.658
H -0.259 2.748 -3.829
H 1.443 2.922 -3.331
H 0.940 1.482 -4.196
H 1.855 0.069 -2.194
H 1.082 0.293 -0.601
H 2.234 1.495 -1.245

19
NCC1CCC1 and F, interaction energy -14.1 kcal/mol
N -0.758 0.122 2.035
C -1.194 0.100 0.630
C -0.001 0.261 -0.278
C -0.207 0.083 -1.798
C 1.167 -0.622 -1.851
C 1.037 -0.885 -0.335
H -0.121 -0.648 2.205
H -1.546 -0.012 2.656
H -1.716 -0.829 0.378
H -1.892 0.925 0.484
H 0.499 1.207 -0.067
H -0.353 0.975 -2.402
H -1.016 -0.621 -1.997
H 1.964 0.088 -2.057
H 1.275 -1.481 -2.509
H 0.558 -1.849 -0.147
H 1.931 -0.802 0.279
F 0.393 2.424 2.437
H -0.021 1.565 2.336